**Electron affinities of radicals, calculated (isolated molecules, 298.15 K, ±0.5 kcal/mol)**

{"radical": "[C]#Cc1ccc(C(C)C)cc1", "anion": "[C-]#Cc1ccc(C(C)C)cc1", "electron_affinity_kcal_per_mol": 71.8}
{"radical": "[C]#Cc1ccc(C(=O)OC)cc1", "anion": "[C-]#Cc1ccc(C(=O)OC)cc1", "electron_affinity_kcal_per_mol": 80.5}